Proton affinities (computed, gas phase, 298.15 K, ±2 kJ/mol):

CNC1CCCC1CCO[Si](C)(C)C:

| ion formed | atom | proton affinity (kJ/mol) |
| --- | --- | --- |
| C[NH2+]C1CCCC1CCO[Si](C)(C)C | N | 1022.2 |

C#CCC(O)(C#N)CCC#N:

| ion formed | atom | proton affinity (kJ/mol) |
| --- | --- | --- |
| C#CCC(O)(C#N)CCC#[NH+] | N | 803.1 |
| C#CCC(O)(C#[NH+])CCC#N | N | 789.4 |
| C#CCC([OH2+])(C#N)CCC#N | O | 761.3 |

c1ccc2scnc2c1:

| ion formed | atom | proton affinity (kJ/mol) |
| --- | --- | --- |
| c1ccc2sc[nH+]c2c1 | N | 914.2 |

CC#CC(=O)CC=O:

| ion formed | atom | proton affinity (kJ/mol) |
| --- | --- | --- |
| CC#CC(=[OH+])CC=O | O | 859.1 |

ClCSCCl:

| ion formed | atom | proton affinity (kJ/mol) |
| --- | --- | --- |
| ClC[SH+]CCl | S | 763.3 |

CS(=O)(=O)CNS(=O)(=O)CS:

| ion formed | atom | proton affinity (kJ/mol) |
| --- | --- | --- |
| CS(=O)(=[OH+])CNS(=O)(=O)CS | O | 834.3 |
| CS(=O)(=O)CNS(=O)(=[OH+])CS | O | 832.6 |
| CS(=O)(=O)CNS(=O)(=O)C[SH2+] | S | 794.3 |